# Vibrations of O=[N+]([O-])[C@H]1N[C@H]1Cc1ccccc1, C9H10N2O2 (computed, gas phase, harmonic)

Frequencies (harmonic, cm-1): 19, 52, 69, 98, 171, 237, 284, 353, 359, 411, 430, 500, 509, 594, 629, 694, 712, 755, 762, 820, 827, 860, 861, 916, 937, 957, 989, 1008, 1016, 1020, 1050, 1078, 1108, 1145, 1169, 1177, 1202, 1205, 1233, 1255, 1292, 1334, 1340, 1365, 1369, 1403, 1450, 1490, 1500, 1534, 1608, 1634, 1655, 3054, 3116, 3151, 3167, 3173, 3188, 3198, 3209, 3230, 3480
Zero-point energy: 115.0 kcal/mol
Entropy at 298.15 K (vibrations below 60 cm^-1 counted as 60): 436.8 J/(mol K)
Rotational constants (GHz): 1.572, 0.530, 0.443